## Conformers, calculated (gas phase, atoms numbered as in the SMILES, hydrogens last, ±0.4 kJ/mol)

### C=C[C@@H](Cl)C[C@@H](C=C)c1ccc(C#N)cc1

conformer,shape,ΔE (kJ/mol)
1,C1-C2-C3-Cl4 120°; C2-C3-C5-C6 179°; C3-C5-C6-C7 -180°; C5-C6-C7-C8 2°; C5-C6-C9-C10 106°,0.00
2,C1-C2-C3-Cl4 -4°; C2-C3-C5-C6 174°; C3-C5-C6-C7 179°; C5-C6-C7-C8 3°; C5-C6-C9-C10 -73°,3.21
3,C1-C2-C3-Cl4 -123°; C2-C3-C5-C6 178°; C3-C5-C6-C7 179°; C5-C6-C7-C8 2°; C5-C6-C9-C10 105°,3.52
4,C1-C2-C3-Cl4 -3°; C2-C3-C5-C6 174°; C3-C5-C6-C7 176°; C5-C6-C7-C8 132°; C5-C6-C9-C10 120°,4.59
5,C1-C2-C3-Cl4 118°; C2-C3-C5-C6 67°; C3-C5-C6-C7 66°; C5-C6-C7-C8 -118°; C5-C6-C9-C10 129°,4.75

### C=C[C@@H](Cl)C[C@H](C=C)c1ccc(C#N)cc1

conformer,shape,ΔE (kJ/mol)
1,C1-C2-C3-Cl4 118°; C2-C3-C5-C6 64°; C3-C5-C6-C7 -180°; C5-C6-C7-C8 116°; C5-C6-C9-C10 -126°,0.00
2,C1-C2-C3-Cl4 120°; C2-C3-C5-C6 177°; C3-C5-C6-C7 -62°; C5-C6-C7-C8 112°; C5-C6-C9-C10 62°,0.07
3,C1-C2-C3-Cl4 -124°; C2-C3-C5-C6 175°; C3-C5-C6-C7 -63°; C5-C6-C7-C8 114°; C5-C6-C9-C10 56°,3.49
4,C1-C2-C3-Cl4 -111°; C2-C3-C5-C6 69°; C3-C5-C6-C7 -178°; C5-C6-C7-C8 -2°; C5-C6-C9-C10 -108°,6.16
5,C1-C2-C3-Cl4 123°; C2-C3-C5-C6 -73°; C3-C5-C6-C7 -175°; C5-C6-C7-C8 -5°; C5-C6-C9-C10 -113°,7.18